Calculated conformers (isolated molecules, atoms numbered as in the SMILES, hydrogens last, machine-learned potential, ±0.4 kJ/mol):

**C#C[C@@H]1[C@H](C(=O)O)CC[C@]2(Cl)CC[C@]2(F)[C@@H]1F**

{"conformer": "1", "shape": "C3-C4-C5-O6 -127°; C4-C5-O7-H21 180°", "delta_e_kj_per_mol": 0.0}
{"conformer": "2", "shape": "C3-C4-C5-O6 23°; C4-C5-O7-H21 -177°", "delta_e_kj_per_mol": 1.3}
{"conformer": "3", "shape": "C3-C4-C5-O6 0°; C4-C5-O7-H21 -179°", "delta_e_kj_per_mol": 1.9}
{"conformer": "4", "shape": "C3-C4-C5-O6 -125°; C4-C5-O7-H21 -180°", "delta_e_kj_per_mol": 5.4}

**Nc1ccc(/C=C/Cc2ccccc2)cc1**

{"conformer": "1", "shape": "H17-N1-C2-C3 -27°; C4-C5-C6-C7 -3°; C6-C7-C8-C9 -119°; C7-C8-C9-C10 55°", "delta_e_kj_per_mol": 0.0}
{"conformer": "2", "shape": "H17-N1-C2-C3 26°; C4-C5-C6-C7 174°; C6-C7-C8-C9 119°; C7-C8-C9-C10 125°", "delta_e_kj_per_mol": 0.1}
{"conformer": "3", "shape": "H17-N1-C2-C3 156°; C4-C5-C6-C7 172°; C6-C7-C8-C9 -120°; C7-C8-C9-C10 -119°", "delta_e_kj_per_mol": 0.1}
{"conformer": "4", "shape": "H17-N1-C2-C3 156°; C4-C5-C6-C7 164°; C6-C7-C8-C9 -3°; C7-C8-C9-C10 90°", "delta_e_kj_per_mol": 0.6}

**C[S@](=O)C#CC[N+](=O)[O-]**

{"conformer": "1", "shape": "C5-C6-N7-O8 173°", "delta_e_kj_per_mol": 0.0}
{"conformer": "2", "shape": "C5-C6-N7-O8 14°", "delta_e_kj_per_mol": 2.1}
{"conformer": "3", "shape": "C5-C6-N7-O8 -84°", "delta_e_kj_per_mol": 2.8}
{"conformer": "4", "shape": "C5-C6-N7-O8 -104°", "delta_e_kj_per_mol": 3.9}

**COc1ccc(/C=N/C(=O)CC2CC2)cc1**

{"conformer": "1", "shape": "C1-O2-C3-C4 0°; C5-C6-C7-N8 179°; C7-N8-C9-O10 -44°; N8-C9-C11-C12 -56°; C9-C11-C12-C13 -78°", "delta_e_kj_per_mol": 0.0}
{"conformer": "2", "shape": "C1-O2-C3-C4 0°; C5-C6-C7-N8 -179°; C7-N8-C9-O10 -42°; N8-C9-C11-C12 -55°; C9-C11-C12-C13 -148°", "delta_e_kj_per_mol": 0.0}
{"conformer": "3", "shape": "C1-O2-C3-C4 -1°; C5-C6-C7-N8 -179°; C7-N8-C9-O10 -38°; N8-C9-C11-C12 -170°; C9-C11-C12-C13 159°", "delta_e_kj_per_mol": 0.2}
{"conformer": "4", "shape": "C1-O2-C3-C4 0°; C5-C6-C7-N8 0°; C7-N8-C9-O10 -39°; N8-C9-C11-C12 -167°; C9-C11-C12-C13 158°", "delta_e_kj_per_mol": 0.9}
{"conformer": "5", "shape": "C1-O2-C3-C4 -180°; C5-C6-C7-N8 1°; C7-N8-C9-O10 -3°; N8-C9-C11-C12 -175°; C9-C11-C12-C13 159°", "delta_e_kj_per_mol": 3.0}

**COc1ccc(/C=N\C(=O)CC2CC2)cc1**

{"conformer": "1", "shape": "C1-O2-C3-C4 180°; C5-C6-C7-N8 -162°; C7-N8-C9-O10 -100°; N8-C9-C11-C12 -171°; C9-C11-C12-C13 89°", "delta_e_kj_per_mol": 0.0}
{"conformer": "2", "shape": "C1-O2-C3-C4 0°; C5-C6-C7-N8 16°; C7-N8-C9-O10 -97°; N8-C9-C11-C12 -167°; C9-C11-C12-C13 160°", "delta_e_kj_per_mol": 0.1}

**CO[C@]12CCC[C@H]1SCC2**

{"conformer": "1", "shape": "C1-O2-C3-C4 -177°", "delta_e_kj_per_mol": 0.0}
{"conformer": "2", "shape": "C1-O2-C3-C4 53°", "delta_e_kj_per_mol": 0.8}
{"conformer": "3", "shape": "C1-O2-C3-C4 51°", "delta_e_kj_per_mol": 5.1}
{"conformer": "4", "shape": "C1-O2-C3-C4 -179°", "delta_e_kj_per_mol": 6.0}